A relaxed molecule: calculated positions (Å); atoms in no particular order

atom	x (Å)	y (Å)	z (Å)
O1	-0.128	-2.784	0.503
O2	-1.550	2.157	1.428
B3	0.827	-1.811	0.574
H4	0.093	1.902	-1.361
C5	-0.442	2.168	0.657
C6	-0.049	-0.747	-1.690
H7	0.326	-0.205	-2.546
O8	0.615	2.588	1.050
C9	0.723	-0.602	-0.390
H10	-1.660	1.874	-1.069
H11	-0.472	-1.717	-1.900
H12	0.012	-3.467	1.161
H13	-1.459	-0.408	-0.041
C14	-0.640	0.045	-0.582
H15	1.545	0.105	-0.421
H16	2.425	-1.219	1.524
C17	-0.690	1.552	-0.691
O18	1.811	-1.952	1.514
H19	-1.288	2.522	2.282

Bonds of each atom but hydrogen, with their lengths:
O1: B3 1.365, H12 0.959
O2: C5 1.350, H19 0.965
B3: O1 1.365, C9 1.550, O18 1.368
C5: O2 1.350, O8 1.203, C17 1.503
C6: H7 1.080, C9 1.519, H11 1.079, C14 1.485
O8: C5 1.203
C9: B3 1.550, C6 1.519, C14 1.521, H15 1.085
C14: C6 1.485, C9 1.521, H13 1.081, C17 1.512
C17: H4 1.088, C5 1.503, H10 1.090, C14 1.512
O18: B3 1.368, H16 0.956

Double bond: C5=O8

SMILES: O=C(O)C[C@H]1C[C@@H]1B(O)O

Atoms in the order of the SMILES: O8, C5, O2, C17, C14, C6, C9, B3, O1, O18